Bonds broken and formed (calculated, gas phase, 298.15 K, bond dissociation enthalpies in kJ/mol, ±2 kJ/mol)

O=C(NCBr)NC[N+](=O)[O-] + O (water) -> O=C(NCO)NC[N+](=O)[O-] + Br (hydrogen bromide)
Broken: C-Br in O=C(NCBr)NC[N+](=O)[O-] 274, O-H in O (water) 496
Formed: C-O in O=C(NCO)NC[N+](=O)[O-] 395, Br-H in Br (hydrogen bromide) 365
ΔH = 770 - 760 = 10 kJ/mol

c1ncc(C2CC2)s1 + O (water) -> Oc1cncs1 + C1CC1 (cyclopropane)
Broken: C-C in c1ncc(C2CC2)s1 495, O-H in O (water) 496
Formed: C-O in Oc1cncs1 462, C-H in C1CC1 (cyclopropane) 455
ΔH = 991 - 917 = 74 kJ/mol